# Computed heats of reaction (gas phase, 298.15 K, ±2 to 5 kJ/mol)

| reaction | reaction enthalpy (kJ/mol) |
| --- | --- |
| O=C(C=CCC1CC1)CC1CC1 + methanol (CO) -> COC(O)(C=CCC1CC1)CC1CC1 | -33.1 |
| O=C(C=CCC1CC1)CC1CC1 + hydrogen bromide (Br) -> O=C(CC(Br)CC1CC1)CC1CC1 | -69.5 |
| C=Cc1c(SC)ccc(C(C)=O)c1C=Nc1cc(O)ncn1 + hydrogen ([H][H]) -> C=Cc1c(SC)ccc(C(C)=O)c1CNc1cc(O)ncn1 | -112.6 |
| C=Cc1c(SC)ccc(C(C)=O)c1C=Nc1cc(O)ncn1 + nitric acid (O[N+](=O)[O-]) -> C=Cc1c(C=Nc2cc(O)ncn2)c(C(C)=O)cc([N+](=O)[O-])c1SC + water (O) | -100.6 |
| CC(=O)Nc1ccc2cc(Cl)oc2c1 + nitric acid (O[N+](=O)[O-]) -> CC(=O)Nc1cc([N+](=O)[O-])c2cc(Cl)oc2c1 + water (O) | -125.8 |
| CC(=O)Nc1ccc2cc(Cl)oc2c1 + nitric acid (O[N+](=O)[O-]) -> CC(=O)Nc1ccc2cc(Cl)oc2c1[N+](=O)[O-] + water (O) | -103.6 |
| C=C(C)C(C)C=O + hydroxylamine (NO) -> C=C(C)C(C)C=NO + water (O) | -52.7 |
| C=C(C)C(C)C=O + water (O) -> CC(C=O)C(C)(C)O | -56.6 |